Conformers (computed, isolated molecules, atoms numbered as in the SMILES, hydrogens last, machine-learned potential, ±0.004 eV):

**CS[C@@H]1CC[C@@H](NNCN)CN[C@H]1C(F)(F)F**

conformer,shape,relative energy (eV)
1,C1-S2-C3-C4 -147°; C5-C6-N7-N8 -76°; C6-N7-N8-C9 -90°; N7-N8-C9-N10 -51°; N8-C9-N10-H31 -84°; hydrogen bond N7-H···N10 2.28 Å,0.000
2,C1-S2-C3-C4 -68°; C5-C6-N7-N8 -160°; C6-N7-N8-C9 -157°; N7-N8-C9-N10 -59°; N8-C9-N10-H31 -156°,0.028
3,C1-S2-C3-C4 -71°; C5-C6-N7-N8 -160°; C6-N7-N8-C9 -152°; N7-N8-C9-N10 -57°; N8-C9-N10-H31 61°,0.035
4,C1-S2-C3-C4 65°; C5-C6-N7-N8 -64°; C6-N7-N8-C9 -154°; N7-N8-C9-N10 -61°; N8-C9-N10-H31 85°,0.063
5,C1-S2-C3-C4 74°; C5-C6-N7-N8 -61°; C6-N7-N8-C9 158°; N7-N8-C9-N10 -73°; N8-C9-N10-H31 -54°,0.073

**CS[C@@H]1CC[C@H](NNCN)CN[C@H]1C(F)(F)F**

conformer,shape,relative energy (eV)
1,C1-S2-C3-C4 -156°; C5-C6-N7-N8 176°; C6-N7-N8-C9 -144°; N7-N8-C9-N10 -58°; N8-C9-N10-H31 -61°,0.000
2,C1-S2-C3-C4 -156°; C5-C6-N7-N8 66°; C6-N7-N8-C9 -154°; N7-N8-C9-N10 72°; N8-C9-N10-H31 56°,0.010
3,C1-S2-C3-C4 -58°; C5-C6-N7-N8 -60°; C6-N7-N8-C9 -149°; N7-N8-C9-N10 -58°; N8-C9-N10-H31 -60°,0.055
4,C1-S2-C3-C4 -157°; C5-C6-N7-N8 67°; C6-N7-N8-C9 106°; N7-N8-C9-N10 -56°; N8-C9-N10-H31 -60°,0.069
5,C1-S2-C3-C4 -57°; C5-C6-N7-N8 -60°; C6-N7-N8-C9 -152°; N7-N8-C9-N10 180°; N8-C9-N10-H31 -51°,0.111

**FC(F)(F)[C@@H]1CSCC[C@@H]1Cl**

conformer,shape,relative energy (eV)
1,F1-C2-C5-C6 -68°; C2 on C5 equatorial; Cl11 on C10 axial,0.000
2,F1-C2-C5-C6 87°; C2 on C5 axial; Cl11 on C10 equatorial,0.185
3,F1-C2-C5-C6 -62°,0.316

**FC(F)(F)[C@@H]1CSCC[C@H]1Cl**

conformer,shape,relative energy (eV)
1,F1-C2-C5-C6 -45°; C2 on C5 equatorial; Cl11 on C10 equatorial,0.000
2,F1-C2-C5-C6 -57°,0.195
3,F1-C2-C5-C6 76°,0.261

**C=CCNC(=O)OCC(=O)OC**

conformer,shape,relative energy (eV)
1,C1-C2-C3-N4 -122°; C2-C3-N4-C5 -97°; C3-N4-C5-O6 -12°; N4-C5-O7-C8 -174°; C5-O7-C8-C9 72°,0.000
2,C1-C2-C3-N4 122°; C2-C3-N4-C5 149°; C3-N4-C5-O6 -9°; N4-C5-O7-C8 -174°; C5-O7-C8-C9 75°,0.014
3,C1-C2-C3-N4 121°; C2-C3-N4-C5 106°; C3-N4-C5-O6 4°; N4-C5-O7-C8 -172°; C5-O7-C8-C9 73°,0.018
4,C1-C2-C3-N4 121°; C2-C3-N4-C5 92°; C3-N4-C5-O6 11°; N4-C5-O7-C8 178°; C5-O7-C8-C9 -70°,0.035
5,C1-C2-C3-N4 121°; C2-C3-N4-C5 110°; C3-N4-C5-O6 6°; N4-C5-O7-C8 178°; C5-O7-C8-C9 -70°,0.039

**CSc1ccc(O)nc1**

conformer,shape,relative energy (eV)
1,C1-S2-C3-C4 83°; C5-C6-O7-H15 180°,0.000
2,C1-S2-C3-C4 85°; C5-C6-O7-H15 -1°,0.219
3,C1-S2-C3-C4 138°; C5-C6-O7-H15 1°,0.245